Computed bond strengths (isolated molecules, 298.15 K, some bonds left out, machine-learned potential, ±0.5 kcal/mol)

**C#CCC(O)=CC(=O)Cc1ccccc1**

| bond | radicals formed | bond dissociation enthalpy (kcal/mol) |
| --- | --- | --- |
| C-H | [C]#CCC(O)=CC(=O)Cc1ccccc1 + hydrogen atom ([H]) | 133.6 |
| C-O | C#CC[C]=CC(=O)Cc1ccccc1 + hydroxyl radical ([OH]) | 120.8 |
| C-H | C#CCC(O)=[C]C(=O)Cc1ccccc1 + hydrogen atom ([H]) | 117.1 |
| C-H | C#CCC(O)=CC(=O)Cc1cc[c]cc1 + hydrogen atom ([H]) | 113.0 |
| C-C | [C]#C + [CH2]C(O)=CC(=O)Cc1ccccc1 | 112.9 |
| C-H | C#CCC(O)=CC(=O)Cc1[c]cccc1 + hydrogen atom ([H]) | 112.7 |
| C-H | C#CCC(O)=CC(=O)Cc1c[c]ccc1 + hydrogen atom ([H]) | 112.6 |
| C-C | [CH]=C(O)CC#C + O=[C]Cc1ccccc1 | 110.2 |
| C-C | C#CCC(O)=CC([CH2])=O + phenyl radical ([c]1ccccc1) | 96.5 |
| O-H | C#CCC([O])=CC(=O)Cc1ccccc1 + hydrogen atom ([H]) | 95.6 |
| C-H | C#CCC(O)=CC(=O)[CH]c1ccccc1 + hydrogen atom ([H]) | 82.9 |
| C-H | C#C[CH]C(O)=CC(=O)Cc1ccccc1 + hydrogen atom ([H]) | 81.4 |
| C-C | C#CCC(O)=C[C]=O + benzyl radical ([CH2]c1ccccc1) | 76.4 |

**C#CCC(O)=CC(C)=O**

| bond | radicals formed | bond dissociation enthalpy (kcal/mol) |
| --- | --- | --- |
| C-H | [C]#CCC(O)=CC(C)=O + hydrogen atom ([H]) | 133.7 |
| C-O | C#CC[C]=CC(C)=O + hydroxyl radical ([OH]) | 121.0 |
| C-H | C#CCC(O)=[C]C(C)=O + hydrogen atom ([H]) | 117.1 |
| C-C | [C]#C + [CH2]C(O)=CC(C)=O | 113.0 |
| C-C | [CH]=C(O)CC#C + acetyl radical (C[C]=O) | 109.4 |
| C-H | C#CCC(O)=CC([CH2])=O + hydrogen atom ([H]) | 96.0 |
| O-H | C#CCC([O])=CC(C)=O + hydrogen atom ([H]) | 95.9 |
| C-C | C#CCC(O)=C[C]=O + methyl radical ([CH3]) | 89.4 |
| C-H | C#C[CH]C(O)=CC(C)=O + hydrogen atom ([H]) | 81.6 |

**C#CCCC(=O)C=CO**

| bond | radicals formed | bond dissociation enthalpy (kcal/mol) |
| --- | --- | --- |
| C-H | [C]#CCCC(=O)C=CO + hydrogen atom ([H]) | 133.3 |
| C-C | [C]#C + [CH2]CC(=O)C=CO | 125.0 |
| C-O | [CH]=CC(=O)CCC#C + hydroxyl radical ([OH]) | 119.6 |
| C-H | C#CCCC(=O)[C]=CO + hydrogen atom ([H]) | 116.3 |
| C-C | C#CCC[C]=O + [CH]=CO | 107.9 |
| O-H | C#CCCC(=O)C=C[O] + hydrogen atom ([H]) | 94.6 |
| C-H | C#CC[CH]C(=O)C=CO + hydrogen atom ([H]) | 92.5 |
| C-H | C#C[CH]CC(=O)C=CO + hydrogen atom ([H]) | 89.8 |
| C-C | C#CC[CH2] + O=[C]C=CO | 89.1 |
| C-C | C#C[CH2] + [CH2]C(=O)C=CO | 72.9 |